## Enthalpies of isomers (calculated, isolated molecules, 298.15 K)

### C8H7F3O3S (±3 kJ/mol)

isomer: relative enthalpy (kJ/mol)
O=C(Cc1ccco1)SCOC(F)(F)F: 104
O=C(COC(F)(F)F)SCc1ccco1: 98
O=S(=O)(OCC(F)(F)F)c1ccccc1: 68
CS(=O)(=O)c1cccc(OC(F)(F)F)c1: 67
COS(=O)(=O)c1cccc(C(F)(F)F)c1: 65
CS(=O)(=O)c1ccc(OC(F)(F)F)cc1: 65
O=C(OCc1cccs1)OCC(F)(F)F: 28
O=S(=O)(O)Cc1ccc(C(F)(F)F)cc1: 5
O=C(O)[C@H](Cc1cccs1)OC(F)(F)F: 0

### C9H18N2 (±0.9 kJ/mol)

C1CN[C@@H]2CCCC[C@@H]2NC1: 5
C1CN[C@H]2CCCC[C@@H]2NC1: 0

### C9H8N2O2 (±2 kJ/mol)

C#CCOC(=O)c1nccc(C)n1: 270
NC(=O)c1ccc2c[nH]cc2c1O: 0

### C8H14N2O (±0.9 kJ/mol)

NC(=O)N1CC[C@H]2CCC[C@@H]21: 43
NC(=O)N1CC[C@H]2CCC[C@H]21: 0